Isomers, calculated (gas phase, 298.15 K)

**C13H18O2S (±0.011 eV)**

isomer	relative enthalpy (eV)
C#C[C@@H]1[C@@H]2C[C@@H](S)CCO[C@@H]2C[C@@H]1C(C)=O	0.000
C#C[C@@H]1[C@@H]2C[C@@H](S)CCO[C@H]2C[C@H]1C(C)=O	0.011
C#C[C@@H]1[C@@H]2C[C@H](S)CCO[C@H]2C[C@H]1C(C)=O	0.029
C#C[C@@H]1[C@@H]2C[C@H](S)CCO[C@H]2C[C@@H]1C(C)=O	0.052

**C11H14O (±0.02 eV)**

isomer	relative enthalpy (eV)
C=Cc1cccc(CCCO)c1	0.000
C=CCC[C@@H](O)c1ccccc1	0.055
OC/C=C\CCc1ccccc1	0.090
C#CC/C(=C\CC(C)=O)C1CC1	2.602
C#CC/C=C/C=C/C=C/COC	3.188

**C13H18BN3O4S (±0.014 eV)**

isomer	relative enthalpy (eV)
CCc1c(C(N)=O)cc([C@@H](C)[C@H](SC)B(O)O)c2onnc12	0.000
CCc1c(C(N)=O)cc([C@@H](C)[C@@H](SC)B(O)O)c2onnc12	0.167